**Isomers (calculated, isolated molecules, 298.15 K)**

**C7H10F3NO2 (±1 kJ/mol)**

isomer: ΔH relative to the lowest isomer listed (kJ/mol)
CC(=O)/C=C/N(C)COC(F)(F)F: 0.0
CC(=O)/C=C\N(C)COC(F)(F)F: 22.0

**C7H9BN2O3 (±2 kJ/mol)**

O=C(NB(O)O)Nc1ccccc1: 0.0
Cc1cccc(B(O)OC(N)=O)n1: 113.1
CC(=O)Nc1ccnc(B(O)O)c1: 127.6
CC(=O)Nc1ncccc1B(O)O: 134.6
CC(=O)Cc1nccc(B(O)O)n1: 185.6
OB(O)c1cnc2c(n1)CCOC2: 224.6
O/N=C(\Cc1ccncc1)B(O)O: 338.9
O=N[C@H](Cc1ccncc1)B(O)O: 421.4

**C13H23NO2 (±1.1 kJ/mol)**

C1CC[C@H]2CCCO[C@@H]3CCNC[C@]23OC1: 0.0
C1CC[C@H]2CCCO[C@@H]3CCNC[C@@]23OC1: 9.9
C1CC[C@H]2CCCO[C@H]3CCNC[C@]23OC1: 10.4
C1CC[C@H]2CCCO[C@H]3CCNC[C@@]23OC1: 35.3

**C7H10O2 (±0.8 kJ/mol)**

C#C[C@H]1CCC[C@H](O)O1: 0.0
C#C[C@H]1CCC[C@@H](O)O1: 4.1

**C7H13N3O3S (±3 kJ/mol)**

CCO[C@H](C)c1nnc(S(C)(=O)=O)[nH]1: 0.0
OCCNNc1scc(O)c1CNO: 183.3
C[C@H](/C(=N\O)[C@@H]1CNCSC1)[N+](=O)[O-]: 295.4

**C8H13NO4 (±2 kJ/mol)**

COC(=O)C1CCN(C(=O)O)CC1: 0.0
CC(=O)N[C@H](CC=O)CCC(=O)O: 12.4
CC(=O)N[C@H]1CCC[C@@H](C(=O)O)O1: 12.4
CC(=O)OC(=O)CCC(=O)N(C)C: 36.2
CC(=O)O[C@H]1CN(C(C)=O)CCO1: 67.7
CN(C)COC(=O)/C=C\CC(=O)O: 119.7
COC(=O)COC(=O)/C=C/N(C)C: 147.2
COC(=O)[C@H](N)C(=O)OCC1CC1: 171.0
CC(=O)OCC(=O)C(=O)CN(C)C: 182.9
COC(=O)CN(C)C(=O)C[C@H]1CO1: 204.4
O=C(O)C[C@@H]1CC[C@@H]([N+](=O)[O-])CC1: 255.5
CC(=O)O[C@H]1CCC[C@H]([N+](=O)[O-])C1: 281.2

**C10H17F3N2 (±1 kJ/mol)**

NC[C@H]1C[C@@H]2CCC[C@]2(C(F)(F)F)CN1: 0.0
NC[C@H]1C[C@H]2CCC[C@@]2(C(F)(F)F)CN1: 1.5
NC[C@H]1C[C@H]2CCC[C@]2(C(F)(F)F)CN1: 20.5
NC[C@H]1C[C@@H]2CCC[C@@]2(C(F)(F)F)CN1: 32.7

**C11H19NO3S (±1.1 kJ/mol)**

O=S(=O)(C1CCC1)[C@H]1CCCC[C@@H]1/C=N/O: 0.0
O=S(=O)(C1CCC1)[C@H]1CCCC[C@@H]1/C=N\O: 1.2
O=S(=O)(C1CCC1)[C@H]1CCCC[C@H]1/C=N\O: 1.8
O=S(=O)(C1CCC1)[C@H]1CCCC[C@H]1/C=N/O: 3.4